Geometry, calculated (isolated molecules, Å, at the energy minimum):

COc1[nH]nc(C#Cc2ccccc2)c1C(=O)OC(C)(C)C, C17H18N2O3:

Rotational constants (GHz): 0.440, 0.166, 0.129

40
C17H18N2O3
C -1.9683 -4.7062 -1.4994
O -2.9760 -3.8244 -0.9781
C -2.5502 -2.8832 -0.1337
N -3.1708 -2.7759 1.0540
N -2.7163 -1.7600 1.8150
C -1.7499 -1.2115 1.0840
C -1.0357 -0.0911 1.5892
C -0.4275 0.8624 2.0178
C 0.3025 1.9896 2.5041
C -0.3703 3.1347 2.9450
C 0.3460 4.2290 3.4104
C 1.7365 4.1941 3.4438
C 2.4111 3.0575 3.0090
C 1.7013 1.9605 2.5406
C -1.5944 -1.8745 -0.1734
C -0.7517 -1.5147 -1.3168
O -0.8250 -2.0452 -2.4050
O 0.0803 -0.5221 -0.9996
C 0.9383 0.0938 -2.0103
C 0.0878 0.7128 -3.1069
C 1.9330 -0.9196 -2.5513
C 1.6539 1.1717 -1.2165
H -1.4355 -5.1803 -0.6756
H -2.5088 -5.4546 -2.0681
H -1.2842 -4.1585 -2.1389
H -3.9192 -3.3590 1.3817
H -1.4502 3.1541 2.9190
H -0.1821 5.1089 3.7492
H 2.2920 5.0462 3.8088
H 3.4909 3.0248 3.0379
H 2.2179 1.0726 2.2053
H 0.7310 1.2954 -3.7662
H -0.4191 -0.0478 -3.6929
H -0.6521 1.3835 -2.6713
H 2.4744 -1.3885 -1.7300
H 2.6547 -0.4019 -3.1831
H 1.4370 -1.6867 -3.1377
H 2.2423 0.7249 -0.4164
H 0.9359 1.8587 -0.7712
H 2.3205 1.7304 -1.8721

COc1[nH]nc(F)c1NCc1ccc2cn[nH]c2c1, C12H12FN5O:

Rotational constants (GHz): 0.871, 0.220, 0.203

31
C12H12FN5O
C 0.1641 4.4228 -0.0985
O 1.1875 3.5458 0.3915
C 1.4061 2.4762 -0.3899
N 2.6731 2.0956 -0.6527
N 2.7434 0.9631 -1.3986
C 1.4827 0.6556 -1.5722
F 1.1431 -0.4138 -2.2748
C 0.5659 1.5483 -0.9802
N -0.8425 1.4959 -0.9156
C -1.3604 0.9130 0.3369
C -0.9497 -0.5184 0.5629
C 0.2841 -0.8041 1.1974
C 0.7412 -2.0953 1.3470
C -0.0522 -3.1440 0.8573
C 0.0362 -4.5646 0.8113
N -1.0207 -5.0929 0.2266
N -1.8141 -4.0509 -0.1165
C -1.2795 -2.8515 0.2371
C -1.7456 -1.5413 0.0813
H -0.7692 3.8823 -0.2379
H 0.0533 5.1969 0.6524
H 0.4766 4.8619 -1.0453
H 3.5121 2.5590 -0.3603
H -1.1961 0.9691 -1.7033
H -2.4470 0.9921 0.3032
H -1.0072 1.5413 1.1554
H 0.8785 0.0213 1.5664
H 1.6883 -2.2923 1.8290
H 0.8194 -5.2064 1.1761
H -2.6780 -4.2350 -0.5883
H -2.6933 -1.3298 -0.3978

COc1[nH]nc2c1CC2, C6H8N2O:

Rotational constants (GHz): 2.972, 1.506, 1.019

17
C6H8N2O
C -0.4672 2.2004 -1.3749
O -1.1400 0.9843 -1.6730
C -0.7701 -0.0200 -0.8619
N -1.3534 -1.2400 -1.0438
N -0.9187 -2.2111 -0.1752
C -0.0495 -1.5216 0.5368
C 0.1021 -0.1816 0.1861
C 1.1490 0.0556 1.2697
C 0.9680 -1.4720 1.6583
H -0.6862 2.5154 -0.3544
H -0.8383 2.9370 -2.0784
H 0.6097 2.0786 -1.4946
H -2.0450 -1.4630 -1.7348
H 2.1459 0.3057 0.9128
H 0.8611 0.7489 2.0572
H 1.8583 -2.0795 1.5115
H 0.5743 -1.6370 2.6587

COc1[nH]ncc1[C@H](C(N)=O)[C@]12CCN[C@H]1CCO2, C12H18N4O3:

Rotational constants (GHz): 0.605, 0.292, 0.287

37
C12H18N4O3
C 3.2551 2.1961 1.0440
O 3.2847 0.7614 0.9449
C 2.3052 0.1524 1.6409
N 2.5694 -0.4703 2.8103
N 1.4835 -1.0741 3.3326
C 0.5114 -0.8039 2.4692
C 0.9649 -0.0340 1.3716
C 0.2492 0.4803 0.1583
C -0.4594 1.7974 0.4787
N -1.6143 1.6929 1.1701
O 0.0241 2.8705 0.1535
C -0.6311 -0.5755 -0.5189
C 0.2183 -1.7438 -1.0447
C 0.3636 -1.4336 -2.5243
N -0.9790 -0.9566 -2.8507
C -1.3768 -0.0419 -1.7784
C -2.8545 -0.1869 -1.4255
C -2.8127 -1.2984 -0.3895
O -1.6499 -1.0100 0.3913
H 3.3885 2.4986 2.0829
H 2.3165 2.5914 0.6591
H 4.0884 2.5518 0.4472
H 3.4613 -0.5506 3.2616
H -0.4783 -1.1877 2.6437
H 1.0113 0.7585 -0.5732
H -1.9768 0.7840 1.3998
H -2.0643 2.5340 1.4804
H -0.3432 -2.6683 -0.9155
H 1.1643 -1.8335 -0.5150
H 0.6169 -2.3074 -3.1215
H 1.1404 -0.6731 -2.6799
H -1.0217 -0.5084 -3.7553
H -1.1000 0.9974 -1.9830
H -3.2346 0.7309 -0.9794
H -3.4513 -0.4419 -2.2986
H -2.7055 -2.2726 -0.8730
H -3.6636 -1.3253 0.2864

COc1[nH]ncc1[C@H](C(N)=O)[C@]12CCN[C@@H]1CCO2, C12H18N4O3:

Rotational constants (GHz): 0.570, 0.371, 0.315

37
C12H18N4O3
C 2.1169 -1.5627 2.8329
O 1.6716 -0.4543 2.0352
C 0.3485 -0.2177 2.1076
N -0.2275 0.2521 3.2407
N -1.5486 0.4787 3.1051
C -1.7956 0.1502 1.8431
C -0.6444 -0.2896 1.1509
C -0.5881 -0.7499 -0.2710
C 0.0837 -2.1349 -0.3681
N 0.2390 -2.6122 -1.6224
O 0.4079 -2.7744 0.6169
C 0.0196 0.2460 -1.3011
C 1.4958 0.5292 -1.0549
C 1.4550 1.8616 -0.2162
N 0.0516 2.3657 -0.1698
C -0.5135 1.6743 -1.3032
C -1.9555 1.4896 -1.7072
C -1.7419 0.3864 -2.7818
O -0.4054 -0.1693 -2.6078
H 3.1728 -1.6787 2.6132
H 1.5685 -2.4572 2.5516
H 1.9909 -1.3474 3.8945
H 0.2229 0.4443 4.1160
H -2.8022 0.2273 1.4646
H -1.6235 -0.9215 -0.5810
H 0.7002 -3.4974 -1.7256
H 0.0396 -2.0235 -2.4149
H 1.9918 0.6913 -2.0109
H 2.0118 -0.2655 -0.5209
H 1.8287 1.7112 0.7928
H 2.0765 2.6143 -0.6987
H -0.3841 2.0334 0.6813
H -0.0196 2.1080 -2.1822
H -2.5773 1.1371 -0.8855
H -2.4123 2.3788 -2.1335
H -2.4759 -0.4158 -2.6999
H -1.7782 0.7923 -3.7899

COc1[nH]ncc1C[C@H]1CC[C@@H]2CCCCC[C@@H]21, C15H24N2O:

Rotational constants (GHz): 0.657, 0.273, 0.244

42
C15H24N2O
C 1.9517 -3.1042 2.4059
O 2.0594 -2.3265 1.2114
C 1.2555 -2.7646 0.2153
N 1.7669 -3.4733 -0.8187
N 0.8343 -3.7892 -1.7371
C -0.2874 -3.2716 -1.2468
C -0.0934 -2.6077 -0.0134
C -1.0796 -1.8277 0.7928
C -1.4160 -0.4686 0.1651
C -2.3623 0.3441 1.0652
C -1.4271 1.2884 1.8153
C -0.4317 1.7341 0.7400
C -0.9786 2.8760 -0.1217
C 0.1127 3.6702 -0.8402
C 0.7551 2.9811 -2.0388
C 1.3300 1.5918 -1.7736
C 0.2550 0.5430 -1.4842
C -0.1497 0.4153 -0.0188
H 0.9302 -3.0888 2.7846
H 2.2530 -4.1350 2.2184
H 2.6210 -2.6490 3.1286
H 2.7274 -3.7223 -0.9642
H -1.2060 -3.3872 -1.7988
H -1.9994 -2.4047 0.9134
H -0.6786 -1.6576 1.7961
H -1.8764 -0.6576 -0.8078
H -2.9539 -0.2918 1.7254
H -3.0610 0.9228 0.4592
H -0.8967 0.7361 2.5956
H -1.9398 2.1239 2.2925
H 0.4877 2.0969 1.2071
H -1.5194 3.5628 0.5348
H -1.7101 2.5051 -0.8460
H -0.3041 4.6216 -1.1784
H 0.8891 3.9180 -0.1095
H 0.0122 2.8923 -2.8377
H 1.5443 3.6303 -2.4254
H 2.0471 1.6302 -0.9474
H 1.8945 1.2860 -2.6564
H 0.5943 -0.4408 -1.8169
H -0.6288 0.7731 -2.0883
H 0.6786 -0.0752 0.5033